## Reaction energies, computed (gas phase, 298.15 K, from a machine-learned potential, ±3 kJ/mol)

reaction	type	ΔH (kJ/mol)
C=CN1CCN(S(C)(=O)=O)CC1 -> C#CN1CCN(S(C)(=O)=O)CC1 + [H][H]	reverse of the hydrogenation of the C#C bond to C=C	196.8
C#CN1CCN(S(C)(=O)=O)CC1Cl + Cl -> C#CN1CCN(S(C)(=O)=O)CC1 + ClCl	reverse of the chlorination of a saturated carbon	130.7
C#CN1CCN(S(=O)(=O)CCl)CC1 + Cl -> C#CN1CCN(S(C)(=O)=O)CC1 + ClCl	reverse of the chlorination of a saturated carbon	96.5